**Conformers, computed (isolated molecules, atoms numbered as in the SMILES, hydrogens last, ±0.4 kJ/mol)**

O/N=C\N1CO[C@H]2NCC[C@]23CCS[C@@H]13:

| conformer | shape | energy above the lowest (kJ/mol) |
| --- | --- | --- |
| 1 | H16-O1-N2-C3 -178°; N2-C3-N4-C5 -44° | 0.0 |
| 2 | H16-O1-N2-C3 -175°; N2-C3-N4-C5 -47° | 4.7 |

O/N=C\N1CO[C@H]2NCC[C@@]23CCS[C@H]13:

| conformer | shape | energy above the lowest (kJ/mol) |
| --- | --- | --- |
| 1 | H16-O1-N2-C3 -179°; N2-C3-N4-C5 28° | 0.0 |
| 2 | H16-O1-N2-C3 -178°; N2-C3-N4-C5 21° | 2.9 |
| 3 | H16-O1-N2-C3 -177°; N2-C3-N4-C5 -166° | 6.1 |
| 4 | H16-O1-N2-C3 177°; N2-C3-N4-C5 172° | 18.7 |
| 5 | H16-O1-N2-C3 -175°; N2-C3-N4-C5 -82° | 30.1 |